Binding of pairs of molecules (computed, isolated molecules, best geometry found, against the relaxed molecules far apart, from a machine-learned potential, ±0.4 kJ/mol)

pair                                             binding energy (kJ/mol)
[O-][N+]#C[SiH3] with methane, C                 6.0
CS[C@@H]1CS1 with furan, c1ccoc1                 17.1
CCC(Br)CC with acetone, CC(C)=O                  20.4
CC(=O)SCCl with pyrrole, c1cc[nH]c1              26.7
CS[C@@H](C)O with N-methylacetamide, CNC(C)=O    32.7
fluoride, [F-] with naphthalene, c1ccc2ccccc2c1  88.6